## Bond dissociation enthalpy by substituent (calculated, isolated molecules, 298.15 K, from a machine-learned potential, ±2 kJ/mol)

substituent,molecule,product,bond dissociation enthalpy (kJ/mol)
chloro,C#CN1CCOC(Cl)C1,C#CN1[CH]C(Cl)OCC1 + [H],380
acetoxy,C#CN1CCOC(OC(C)=O)C1,C#CN1[CH]C(OC(C)=O)OCC1 + [H],390
cyano,C#CN1CCOC(C#N)C1,C#CN1[CH]C(C#N)OCC1 + [H],391
aminomethyl,C#CN1CCOC(CN)C1,C#CN1[CH]C(CN)OCC1 + [H],391
isopropyl,C#CN1CCOC(C(C)C)C1,C#CN1[CH]C(C(C)C)OCC1 + [H],393
amino,C#CN1CCOC(N)C1,C#CN1[CH]C(N)OCC1 + [H],394
hydroxymethyl,C#CN1CCOC(CO)C1,C#CN1[CH]C(CO)OCC1 + [H],394
formyl,C#CN1CCOC(C=O)C1,C#CN1[CH]C(C=O)OCC1 + [H],395
cyclopropyl,C#CN1CCOC(C2CC2)C1,C#CN1[CH]C(C2CC2)OCC1 + [H],396
carbamoyl,C#CN1CCOC(C(N)=O)C1,C#CN1[CH]C(C(N)=O)OCC1 + [H],396
trifluoromethyl,C#CN1CCOC(C(F)(F)F)C1,C#CN1[CH]C(C(F)(F)F)OCC1 + [H],397
ethynyl,C#CC1CN(C#C)CCO1,C#CC1[CH]N(C#C)CCO1 + [H],399